# Geometry, computed (isolated molecules, Å, at the energy minimum)

24
C9H9N3O3
C 0.183 -2.928 -1.286
H 1.452 0.151 -1.476
C 0.418 2.741 0.413
H 2.086 -2.446 -0.387
C -0.269 2.070 1.413
O 1.077 4.778 -0.441
H -2.784 -2.969 -0.703
H -0.854 0.140 2.129
C 1.042 2.078 -0.631
N -2.073 -2.722 -0.029
O -0.047 4.766 1.411
O 0.258 -3.863 -2.036
H 0.052 -1.918 1.263
C 0.151 -1.503 0.258
C 0.971 0.692 -0.673
H -1.320 -1.332 -1.374
N 1.121 -2.223 -0.569
C -0.961 -2.085 -0.675
H -1.788 -3.578 0.429
C 0.288 -0.013 0.318
H -0.735 2.629 2.208
C -0.326 0.685 1.358
N 0.489 4.207 0.465
H 1.567 2.643 -1.385
SMILES: N[C@@H]1C(=O)N[C@H]1c1ccc([N+](=O)[O-])cc1

16
C3H7BN2O3
C 0.457 0.587 1.131
B -0.226 0.071 -1.485
H 1.816 -0.701 0.347
C -0.599 0.542 -0.026
O -2.199 -1.299 0.611
H -1.217 1.441 -0.075
H 0.496 1.541 1.652
N 1.804 0.129 0.926
O -0.967 -0.883 -2.102
H 0.934 0.273 -3.016
H 2.342 0.836 0.442
C -1.270 -0.549 0.803
H -0.184 -0.971 2.630
H -1.655 -1.235 -1.523
N -0.367 -0.412 1.813
O 0.834 0.630 -2.130
SMILES: N[C@@H]1NC(=O)[C@@H]1B(O)O

16
C3H7BN2O3
H 1.409 -0.528 0.480
C 0.362 -0.323 0.249
H -1.087 -1.736 1.796
O -1.085 -2.278 0.995
O -0.395 -2.233 -1.255
H -0.897 -3.051 -1.280
C 0.210 0.910 -0.675
O -0.771 0.292 2.411
H 1.251 2.225 -1.824
N 1.410 1.394 -1.273
N -0.330 1.633 0.513
H -0.914 2.452 0.586
B -0.411 -1.676 -0.017
C -0.315 0.528 1.315
H -0.545 0.786 -1.448
H 2.108 1.603 -0.572
SMILES: N[C@@H]1NC(=O)[C@H]1B(O)O

16
C4H5F3N2O2
N -0.930 1.479 0.841
F 1.599 -0.564 -2.469
H -1.101 2.095 0.059
O 0.693 -2.399 1.633
H -0.201 -1.306 -1.022
C -1.133 0.115 0.470
F 0.429 1.182 -2.056
C 0.043 -1.507 1.169
H -2.061 0.034 -0.094
C 1.453 0.441 -1.606
H -1.604 -0.882 2.436
O 1.253 0.013 -0.348
C 0.052 -0.707 -0.150
F 2.543 1.178 -1.626
N -1.051 -0.807 1.598
H 0.016 1.634 1.164
SMILES: N[C@@H]1NC(=O)[C@@H]1OC(F)(F)F